Enthalpies of isomers, computed (isolated molecules, 298.15 K, ±1.1 kJ/mol):

C9H17Br

| isomer | enthalpy above the lowest of these (kJ/mol) |
| --- | --- |
| CC(C)[C@H]1CC[C@H](Br)CC1 | 0 |
| CC(C)[C@H]1CC[C@@H](Br)CC1 | 1 |

C16H29N

| isomer | enthalpy above the lowest of these (kJ/mol) |
| --- | --- |
| C1CC[C@@H]2C[C@H]3CCNCC[C@@H]3CCC[C@@H]2C1 | 0 |
| C1CC[C@@H]2C[C@@H]3CCNCC[C@H]3CCC[C@H]2C1 | 1 |
| C1CC[C@@H]2C[C@@H]3CCNCC[C@@H]3CCC[C@H]2C1 | 1 |
| C1CC[C@@H]2C[C@@H]3CCNCC[C@H]3CCC[C@@H]2C1 | 5 |

C4H4N2S2

| isomer | enthalpy above the lowest of these (kJ/mol) |
| --- | --- |
| Sc1cnc(S)nc1 | 0 |
| Sc1cnc(S)cn1 | 12 |

C14H14ClNO

| isomer | enthalpy above the lowest of these (kJ/mol) |
| --- | --- |
| C=C[C@@H](CC#N)OC/C=C/c1ccc(Cl)cc1 | 0 |
| C=C[C@@H](CC#N)OC/C=C\c1ccc(Cl)cc1 | 3 |